Bond dissociation enthalpies (computed, isolated molecules, 298.15 K, some bonds left out, machine-learned potential, ±0.02 eV)

CC(N=O)C1CO1:

bond: radicals formed | bond dissociation enthalpy (eV)
C-C: methyl radical ([CH3]) + O=N[CH]C1CO1 | 2.596
C-N: C[CH]C1CO1 + [N]=O | 1.567
C-C: C[CH]N=O + [CH]1CO1 | 2.783
C-H: C[C](N=O)C1CO1 + hydrogen atom ([H]) | 2.962
C-H: CC(N=O)[C]1CO1 + hydrogen atom ([H]) | 4.318
C-H: CC(N=O)C1[CH]O1 + hydrogen atom ([H]) | 4.501

CC(N=O)OC(F)(F)F:

C-C: methyl radical ([CH3]) + O=N[CH]OC(F)(F)F | 2.855
C-N: C[CH]OC(F)(F)F + [N]=O | 1.651
C-O: C[CH]N=O + [O]C(F)(F)F | 2.936
C-F: CC(N=O)O[C](F)F + fluorine atom ([F]) | 5.524
C-H: C[C](N=O)OC(F)(F)F + hydrogen atom ([H]) | 3.148

CC(N=O)S(C)(=O)=O:

C-C: methyl radical ([CH3]) + CS(=O)(=O)[CH]N=O | 2.761
C-N: C[CH]S(C)(=O)=O + [N]=O | 1.582
C-S: C[CH]N=O + C[S](=O)=O | 1.605
C-S: CC(N=O)[S](=O)=O + methyl radical ([CH3]) | 3.150
C-H: [CH2]C(N=O)S(C)(=O)=O + hydrogen atom ([H]) | 4.413
C-H: C[C](N=O)S(C)(=O)=O + hydrogen atom ([H]) | 3.071
C-H: [CH2]S(=O)(=O)C(C)N=O + hydrogen atom ([H]) | 4.540

CC(N=O)S(C)=O:

C-C: methyl radical ([CH3]) + CS(=O)[CH]N=O | 2.664
C-N: C[CH]S(C)=O + [N]=O | 1.544
C-S: C[CH]N=O + C[S]=O | 0.885
C-S: CC(N=O)[S]=O + methyl radical ([CH3]) | 2.348
C-H: [CH2]C(N=O)S(C)=O + hydrogen atom ([H]) | 4.334
C-H: C[C](N=O)S(C)=O + hydrogen atom ([H]) | 2.935
C-H: [CH2]S(=O)C(C)N=O + hydrogen atom ([H]) | 4.394

CC(N=O)[Si](C)(C)C:

C-C: methyl radical ([CH3]) + C[Si](C)(C)[CH]N=O | 2.522
C-N: C[CH][Si](C)(C)C + [N]=O | 1.723
C-Si: C[CH]N=O + C[Si](C)C | 2.627
C-Si: CC(N=O)[Si](C)C + methyl radical ([CH3]) | 3.982
C-H: [CH2]C(N=O)[Si](C)(C)C + hydrogen atom ([H]) | 4.258
C-H: C[C](N=O)[Si](C)(C)C + hydrogen atom ([H]) | 2.955
C-H: [CH2][Si](C)(C)C(C)N=O + hydrogen atom ([H]) | 4.398

CC(N=O)c1ccc(F)cc1:

C-C: methyl radical ([CH3]) + O=N[CH]c1ccc(F)cc1 | 2.490
C-N: C[CH]c1ccc(F)cc1 + [N]=O | 1.208
C-C: C[CH]N=O + Fc1cc[c]cc1 | 3.128
C-F: CC(N=O)c1cc[c]cc1 + fluorine atom ([F]) | 5.487
C-H: C[C](N=O)c1ccc(F)cc1 + hydrogen atom ([H]) | 2.819
C-H: CC(N=O)c1[c]cc(F)cc1 + hydrogen atom ([H]) | 4.909
C-H: CC(N=O)c1c[c]c(F)cc1 + hydrogen atom ([H]) | 5.001